Deprotonation enthalpies, computed (gas phase, 298.15 K, ±2 kJ/mol)

COc1cc(C)c2c(CO)c(C(=O)OCS(C)(=O)=O)ccc2c1:

ion formed: atom | deprotonation enthalpy (kJ/mol)
- [CH2-]S(=O)(=O)COC(=O)c1ccc2cc(OC)cc(C)c2c1CO: C | 1487
- COc1cc(C)c2c(CO)c(C(=O)O[CH-]S(C)(=O)=O)ccc2c1: C | 1492

ONc1[nH]nc2c1CC2:

- ONc1[n-]nc2c1CC2: N | 1451
- O[N-]c1[nH]nc2c1CC2: N | 1476
- [O-]Nc1[nH]nc2c1CC2: O | 1488

C[Si](C)(C)c1cnn[nH]1:

- C[Si](C)(C)c1cnn[n-]1: N | 1422

CSC1CCC(=O)C(C(=O)O)C1:

- CSC1CCC(=O)[C-](C(=O)O)C1: C | 1368
- CSC1CCC(=O)C(C(=O)[O-])C1: O | 1394

OCn1cccc1:

- [O-]Cn1cccc1: O | 1504